**Tautomeric equilibria, computed (isolated molecules, 298.15 K, from a machine-learned potential, ±0.8 kcal/mol)**

tautomer A: tautomer B | ΔH (A to B) (kcal/mol) | ΔG (A to B) (kcal/mol)
NC(=O)c1cc(C(=O)OC=NO)ncn1: NC(=O)c1cc(C(=O)OCN=O)ncn1 | 13.9 | 14.4
NC(=O)c1cc(C(=O)OC=NO)ncn1: N=C(O)c1cc(C(=O)OC=NO)ncn1 | 13.2 | 13.7
NC(=O)c1cc(C(=O)OC=NO)ncn1: N=C(O)c1cc(C(=O)OCN=O)ncn1 | 28.1 | 28.8
NC(=O)c1cc(C(CS)C2CNCO2)c(C(=O)O)cc1S: NC(=O)C1C=C(C(CS)C2CNCO2)C(C(=O)O)=CC1=S | 25.8 | 26.7
NC(=O)c1cc(C(CS)C2CNCO2)c(C(=O)O)cc1S: N=C(O)C1=CC(C(CS)C2CNCO2)=C(C(=O)O)CC1=S | 37.6 | 37.4
NC(=O)c1cc(C(CS)C2CNCO2)c(C(=O)O)cc1S: N=C(O)c1cc(C(CS)C2CNCO2)c(C(=O)O)cc1S | 13.5 | 13.5